Calculated proton affinities (isolated molecules, 298.15 K, from a machine-learned potential, ±0.02 eV)

CC(C)C1CC(Cl)CO1

| ion formed | atom | proton affinity (eV) |
| --- | --- | --- |
| CC(C)C1CC(Cl)C[OH+]1 | O | 8.590 |

c1nsc2c1CC2

| ion formed | atom | proton affinity (eV) |
| --- | --- | --- |
| c1[nH+]sc2c1CC2 | N | 9.386 |